## Electron affinities of radicals, calculated (gas phase, 298.15 K, machine-learned potential, ±0.5 kcal/mol)

radical                      anion                         electron affinity (kcal/mol)
NC(=O)[CH]Nc1cccc(C(=O)O)c1  NC(=O)[CH-]Nc1cccc(C(=O)O)c1  32.5
O=C(S)[CH]O                  O=C(S)[CH-]O                  40.2
[CH2]C(=O)OC(C)C[Si](C)(C)C  [CH2-]C(=O)OC(C)C[Si](C)(C)C  44.5
CC(=O)CCC([O])[Si](C)(C)C    CC(=O)CCC([O-])[Si](C)(C)C    44.9
O=C1OC(CO)C[C]1CO            O=C1OC(CO)C[C-]1CO            49.4
[CH2]C(=O)Nc1csc(C(C)=O)n1   [CH2-]C(=O)Nc1csc(C(C)=O)n1   50.0
NC(=O)C[N]c1cccc(C(=O)O)c1   NC(=O)C[N-]c1cccc(C(=O)O)c1   53.5
CC(=O)[CH]CC(O)[Si](C)(C)C   CC(=O)[CH-]CC(O)[Si](C)(C)C   53.7
[CH2]C(=O)c1nc(NC(C)=O)cs1   [CH2-]C(=O)c1nc(NC(C)=O)cs1   56.0
O=C([CH]CO)OCCl              O=C([CH-]CO)OCCl              56.4
[CH2]C(=O)CCC(O)[Si](C)(C)C  [CH2-]C(=O)CCC(O)[Si](C)(C)C  56.6
[O]CC1CC(CO)OC1=O            O=C1OC(CO)CC1C[O-]            59.6
[O]CCC(=O)OCCl               O=C(CC[O-])OCCl               60.0
[O]CC1CC(CO)C(=O)O1          O=C1OC(C[O-])CC1CO            62.3
CC(=O)[N]c1csc(C(C)=O)n1     CC(=O)[N-]c1csc(C(C)=O)n1     71.5
O=C(O)[CH]C(=O)NCF           O=C(O)[CH-]C(=O)NCF           71.7
O=C([S])CO                   O=C([S-])CO                   77.3
[NH]C(=O)CNc1cccc(C(=O)O)c1  [NH-]C(=O)CNc1cccc(C(=O)O)c1  81.8
NC(=O)CNc1cccc(C([O])=O)c1   NC(=O)CNc1cccc(C(=O)[O-])c1   86.4
O=C(O)CC(=O)[N]CF            O=C(O)CC(=O)[N-]CF            92.8
[O]C(=O)CC(=O)NCF            O=C([O-])CC(=O)NCF            99.4